Reaction thermochemistry, calculated (gas phase, 298.15 K, machine-learned potential, ±0.03 eV):

| reaction | type | heat of reaction (eV) | ΔG (eV) |
| --- | --- | --- | --- |
| CS(=O)(=O)CCCC(N)=O + methane, C -> CCCCS(C)(=O)=O + formamide, NC=O | exchange of groups with methane | 0.498 | 0.334 |
| Cc1cc(CO)no1 + chlorine, ClCl -> Cc1onc(CO)c1Cl + hydrogen chloride, Cl | chlorination of the aromatic ring | -1.110 | -1.099 |
| OB(OC(F)(F)F)c1ccccc1 + nitric acid, O[N+](=O)[O-] -> O=[N+]([O-])c1cccc(B(O)OC(F)(F)F)c1 + water, O | nitration of the aromatic ring with nitric acid | -1.328 | -1.260 |